Electron affinities of radicals (computed, isolated molecules, 298.15 K, ±0.4 kcal/mol)

radical,anion,electron affinity (kcal/mol)
C=CC(C)[O],C=CC(C)[O-],47.4